**Isomers, computed (gas phase, 298.15 K)**

**C5H5F4NO2 (±0.9 kJ/mol)**

| isomer | enthalpy above the lowest of these (kJ/mol) |
| --- | --- |
| O=C(CCF)O/N=C\C(F)(F)F | 7.7 |
| O=C(CCF)O/N=C/C(F)(F)F | 0.0 |

**C6H3FN10O3S (±1.3 kJ/mol)**

| isomer | enthalpy above the lowest of these (kJ/mol) |
| --- | --- |
| NC(=O)Nc1nnc(/N=C(/c2nnns2)[N+](=O)[O-])nc1F | 2.1 |
| NC(=O)Nc1nnc(/N=C(\c2nnns2)[N+](=O)[O-])nc1F | 0.0 |

**C3H5ClOS (±0.7 kJ/mol)**

| isomer | enthalpy above the lowest of these (kJ/mol) |
| --- | --- |
| SCO/C=C/Cl | 3.8 |
| SCO/C=C\Cl | 0.0 |

**C14H23NO3 (±1.2 kJ/mol)**

| isomer | enthalpy above the lowest of these (kJ/mol) |
| --- | --- |
| O=C(NC1CCCC1)[C@H]1CC[C@H]2CCOC[C@H]2O1 | 21.0 |
| O=C(NC1CCCC1)[C@H]1CC[C@@H]2CCOC[C@@H]2O1 | 9.8 |
| O=C(NC1CCCC1)[C@H]1CC[C@H]2CCOC[C@@H]2O1 | 4.6 |
| O=C(NC1CCCC1)[C@H]1CC[C@@H]2CCOC[C@H]2O1 | 0.0 |

**C8H10O3 (±0.9 kJ/mol)**

| isomer | enthalpy above the lowest of these (kJ/mol) |
| --- | --- |
| O=C(O)C[C@H]1C=C([C@H]2CO2)C1 | 1.3 |
| O=C(O)C[C@H]1C=C([C@@H]2CO2)C1 | 0.0 |

**C18H31NO3S (±4 kJ/mol)**

| isomer | enthalpy above the lowest of these (kJ/mol) |
| --- | --- |
| O=S(=O)(N[C@@]12CCCC[C@H]1CCCC2)[C@H]1CCO[C@@H]2C[C@@H]2CC1 | 42.1 |
| O=S(=O)(NC1CCCC1)[C@]12CC[C@@H]3CCC[C@H]3C[C@H]1CCOC2 | 0.0 |